Computed electron affinities of radicals (gas phase, 298.15 K, ±0.019 eV):

| radical | anion | electron affinity (eV) |
| --- | --- | --- |
| COC(=O)[C](N)O | COC(=O)[C-](N)O | 0.741 |
| COC(=O)C([NH])O | COC(=O)C([NH-])O | 1.773 |
| COC(=O)C(N)[O] | COC(=O)C(N)[O-] | 2.568 |